## Conformers of NC(=O)Cn1ccnc1, calculated (isolated molecules, atoms numbered as in the SMILES, hydrogens last, ±0.4 kJ/mol)

conformer,shape,energy above the lowest (kJ/mol)
1,H10-N1-C2-O3 -1°; N1-C2-C4-N5 -3°; C2-C4-N5-C6 -80°,0.0
2,H10-N1-C2-O3 -4°; N1-C2-C4-N5 -166°; C2-C4-N5-C6 82°,16.4